**Electron affinities of radicals, computed (isolated molecules, 298.15 K, machine-learned potential, ±2 kJ/mol)**

{"radical": "O=C[C](C=CCl)c1cccs1", "anion": "O=C[C-](C=CCl)c1cccs1", "electron_affinity_kj_per_mol": 227.4}